Computed isomers of C4H5FN4 (isolated molecules, 298.15 K, ±1.7 kJ/mol)

| isomer | relative enthalpy (kJ/mol) |
| --- | --- |
| NNc1cncnc1F | 0 |
| NNc1cc(F)cnn1 | 88 |